**Bond dissociation enthalpies, computed (gas phase, 298.15 K, from a machine-learned potential, ±2 kJ/mol)**

C=CCC=CCSC

bond	radicals formed	bond dissociation enthalpy (kJ/mol)
C-H	[CH]=CCC=CCSC + [H] (hydrogen atom)	465.3
C-H	C=CCC=[C]CSC + [H] (hydrogen atom)	459.7
C-H	C=CC[C]=CCSC + [H] (hydrogen atom)	456.0
C-H	C=[C]CC=CCSC + [H] (hydrogen atom)	451.4
C-C	[CH]=CCC=C + [CH2]SC	396.1
C-H	[CH2]SCC=CCC=C + [H] (hydrogen atom)	393.0
C-C	[CH2]C=C (allyl radical) + [CH]=CCSC	362.9
C-C	[CH]=C (vinyl radical) + [CH2]C=CCSC	358.1
C-H	C=CCC=C[CH]SC + [H] (hydrogen atom)	346.8
C-H	C=C[CH]C=CCSC + [H] (hydrogen atom)	322.7
C-S	C=CCC=CC[S] + [CH3] (methyl radical)	313.3
C-S	[CH2]C=CCC=C + C[S]	249.2

CCCC(=O)CBr

bond	radicals formed	bond dissociation enthalpy (kJ/mol)
C-H	[CH2]CCC(=O)CBr + [H] (hydrogen atom)	425.8
C-H	C[CH]CC(=O)CBr + [H] (hydrogen atom)	414.9
C-H	CC[CH]C(=O)CBr + [H] (hydrogen atom)	382.4
C-H	CCCC(=O)[CH]Br + [H] (hydrogen atom)	381.5
C-C	[CH3] (methyl radical) + [CH2]CC(=O)CBr	376.4
C-C	[CH2]CC + O=[C]CBr	350.0
C-C	[CH2]C (ethyl radical) + [CH2]C(=O)CBr	348.6
C-C	CCC[C]=O + [CH2]Br	339.9
C-Br	[CH2]C(=O)CCC + [Br] (bromine atom)	263.2

CC(C)CC(=O)Nc1cccc(C(=O)O)c1

bond	radicals formed	bond dissociation enthalpy (kJ/mol)
C-H	CC(C)CC(=O)Nc1cc[c]c(C(=O)O)c1 + [H] (hydrogen atom)	479.6
C-H	CC(C)CC(=O)Nc1[c]c(C(=O)O)ccc1 + [H] (hydrogen atom)	478.7
C-H	CC(C)CC(=O)Nc1[c]ccc(C(=O)O)c1 + [H] (hydrogen atom)	474.4
C-H	CC(C)CC(=O)Nc1c[c]cc(C(=O)O)c1 + [H] (hydrogen atom)	472.7
C-N	CC(C)CC([NH])=O + O=C(O)c1c[c]ccc1	464.2
C-O	CC(C)CC(=O)Nc1cccc([C]=O)c1 + [OH] (hydroxyl radical)	459.3
O-H	CC(C)CC(=O)Nc1cccc(C([O])=O)c1 + [H] (hydrogen atom)	458.8
C-C	CC(C)CC(=O)Nc1c[c]ccc1 + O=[C]O	448.2
C-H	[CH2]C(C)CC(=O)Nc1cccc(C(=O)O)c1 + [H] (hydrogen atom)	425.9
N-H	CC(C)CC(=O)[N]c1cccc(C(=O)O)c1 + [H] (hydrogen atom)	409.4
C-H	C[C](C)CC(=O)Nc1cccc(C(=O)O)c1 + [H] (hydrogen atom)	405.7
C-H	CC(C)[CH]C(=O)Nc1cccc(C(=O)O)c1 + [H] (hydrogen atom)	393.4
C-C	[CH3] (methyl radical) + C[CH]CC(=O)Nc1cccc(C(=O)O)c1	373.8
C-C	[CH2]C(C)C + O=[C]Nc1cccc(C(=O)O)c1	370.5
C-C	C[CH]C (isopropyl radical) + [CH2]C(=O)Nc1cccc(C(=O)O)c1	354.3
C-N	CC(C)C[C]=O + [NH]c1cccc(C(=O)O)c1	354.3

CCN(C)C(=O)COC

bond	radicals formed	bond dissociation enthalpy (kJ/mol)
C-H	[CH2]CN(C)C(=O)COC + [H] (hydrogen atom)	427.5
C-H	[CH2]OCC(=O)N(C)CC + [H] (hydrogen atom)	404.5
C-H	C[CH]N(C)C(=O)COC + [H] (hydrogen atom)	390.8
C-H	[CH2]N(CC)C(=O)COC + [H] (hydrogen atom)	386.5
C-N	CC[N]C + COC[C]=O	377.3
C-H	CCN(C)C(=O)[CH]OC + [H] (hydrogen atom)	376.9
C-N	[CH2]C (ethyl radical) + C[N]C(=O)COC	375.8
C-N	CC[N]C(=O)COC + [CH3] (methyl radical)	372.5
C-O	CCN(C)C(=O)C[O] + [CH3] (methyl radical)	350.5
C-C	[CH3] (methyl radical) + [CH2]N(C)C(=O)COC	345.9
C-O	[CH2]C(=O)N(C)CC + C[O] (methoxy radical)	338.2
C-C	CCN(C)[C]=O + [CH2]OC	336.3